**Calculated bond dissociation enthalpies (gas phase, 298.15 K, machine-learned potential, ±0.5 kcal/mol)**

CC(C)CNc1cccc(Br)c1

bond: radicals formed; bond dissociation enthalpy (kcal/mol)
C-H: CC(C)CNc1cc[c]c(Br)c1 + hydrogen atom ([H]); 115.1
C-H: CC(C)CNc1[c]c(Br)ccc1 + hydrogen atom ([H]); 113.5
C-H: CC(C)CNc1[c]ccc(Br)c1 + hydrogen atom ([H]); 113.1
C-H: CC(C)CNc1c[c]cc(Br)c1 + hydrogen atom ([H]); 112.4
C-H: [CH2]C(C)CNc1cccc(Br)c1 + hydrogen atom ([H]); 101.8
C-N: CC(C)C[NH] + Brc1c[c]ccc1; 101.0
C-H: C[C](C)CNc1cccc(Br)c1 + hydrogen atom ([H]); 96.8
C-H: CC(C)[CH]Nc1cccc(Br)c1 + hydrogen atom ([H]); 91.8
C-C: methyl radical ([CH3]) + C[CH]CNc1cccc(Br)c1; 89.0
N-H: CC(C)C[N]c1cccc(Br)c1 + hydrogen atom ([H]); 88.7
C-Br: CC(C)CNc1c[c]ccc1 + bromine atom ([Br]); 82.4
C-C: isopropyl radical (C[CH]C) + [CH2]Nc1cccc(Br)c1; 79.9
C-N: [CH2]C(C)C + [NH]c1cccc(Br)c1; 74.8

NCc1cc(S)cc(C(=O)O)c1

C-H: NCc1[c]c(C(=O)O)cc(S)c1 + hydrogen atom ([H]); 114.5
C-H: NCc1cc(S)[c]c(C(=O)O)c1 + hydrogen atom ([H]); 114.1
C-H: NCc1[c]c(S)cc(C(=O)O)c1 + hydrogen atom ([H]); 113.6
C-O: NCc1cc(S)cc([C]=O)c1 + hydroxyl radical ([OH]); 109.6
O-H: NCc1cc(S)cc(C([O])=O)c1 + hydrogen atom ([H]); 109.5
C-C: NCc1c[c]cc(S)c1 + O=[C]O; 106.7
N-H: [NH]Cc1cc(S)cc(C(=O)O)c1 + hydrogen atom ([H]); 100.1
C-C: [CH2]N + O=C(O)c1c[c]cc(S)c1; 96.2
C-S: NCc1c[c]cc(C(=O)O)c1 + sulfanyl radical ([SH]); 87.7
S-H: NCc1cc([S])cc(C(=O)O)c1 + hydrogen atom ([H]); 81.3
C-H: N[CH]c1cc(S)cc(C(=O)O)c1 + hydrogen atom ([H]); 80.2
C-N: amino radical ([NH2]) + [CH2]c1cc(S)cc(C(=O)O)c1; 74.0

COC(=O)c1cncc(N(C)C)c1

C-H: COC(=O)c1[c]c(N(C)C)cnc1 + hydrogen atom ([H]); 112.5
C-H: COC(=O)c1[c]ncc(N(C)C)c1 + hydrogen atom ([H]); 109.1
C-C: CO[C]=O + CN(C)c1c[c]cnc1; 107.6
C-H: COC(=O)c1cn[c]c(N(C)C)c1 + hydrogen atom ([H]); 104.5
C-O: methoxy radical (C[O]) + CN(C)c1cncc([C]=O)c1; 100.7
C-H: [CH2]OC(=O)c1cncc(N(C)C)c1 + hydrogen atom ([H]); 99.2
C-N: COC(=O)c1c[c]cnc1 + C[N]C; 95.7
C-H: [CH2]N(C)c1cncc(C(=O)OC)c1 + hydrogen atom ([H]); 90.6
C-O: methyl radical ([CH3]) + CN(C)c1cncc(C([O])=O)c1; 88.1
C-N: C[N]c1cncc(C(=O)OC)c1 + methyl radical ([CH3]); 71.0

CN(C)c1cnc(C(C)(C)C)nc1

C-H: CN(C)c1[c]nc(C(C)(C)C)nc1 + hydrogen atom ([H]); 103.1
C-H: [CH2]C(C)(C)c1ncc(N(C)C)cn1 + hydrogen atom ([H]); 102.1
C-C: CN(C)c1cn[c]nc1 + tert-butyl radical (C[C](C)C); 99.0
C-N: C[N]C + CC(C)(C)c1nc[c]cn1; 95.4
C-H: [CH2]N(C)c1cnc(C(C)(C)C)nc1 + hydrogen atom ([H]); 90.7
C-C: C[C](C)c1ncc(N(C)C)cn1 + methyl radical ([CH3]); 74.6
C-N: methyl radical ([CH3]) + C[N]c1cnc(C(C)(C)C)nc1; 70.0

CNc1ccc(C(=O)c2cnco2)cc1

C-H: CNc1ccc(C(=O)c2cn[c]o2)cc1 + hydrogen atom ([H]); 118.7
C-H: CNc1ccc(C(=O)c2[c]nco2)cc1 + hydrogen atom ([H]); 118.1
C-H: CNc1[c]cc(C(=O)c2cnco2)cc1 + hydrogen atom ([H]); 113.3
C-H: CNc1c[c]c(C(=O)c2cnco2)cc1 + hydrogen atom ([H]); 111.1
C-C: CNc1ccc([C]=O)cc1 + [c]1cnco1; 104.8
C-N: C[NH] + O=C(c1cc[c]cc1)c1cnco1; 103.0
C-C: CNc1cc[c]cc1 + O=[C]c1cnco1; 101.8
C-H: [CH2]Nc1ccc(C(=O)c2cnco2)cc1 + hydrogen atom ([H]); 91.5
N-H: C[N]c1ccc(C(=O)c2cnco2)cc1 + hydrogen atom ([H]); 90.3
C-N: methyl radical ([CH3]) + [NH]c1ccc(C(=O)c2cnco2)cc1; 74.1

CN(C=O)CP(C)C

C-H: [CH2]P(C)CN(C)C=O + hydrogen atom ([H]); 98.3
C-H: CN([C]=O)CP(C)C + hydrogen atom ([H]); 94.5
C-H: [CH2]N(C=O)CP(C)C + hydrogen atom ([H]); 93.6
C-N: C[N]CP(C)C + formyl radical ([CH]=O); 92.8
C-H: CN([CH]P(C)C)C=O + hydrogen atom ([H]); 90.4
C-N: C[N]C=O + [CH2]P(C)C; 87.8
C-N: methyl radical ([CH3]) + CP(C)C[N]C=O; 87.5
C-P: C[P]CN(C)C=O + methyl radical ([CH3]); 74.6
C-P: [CH2]N(C)C=O + C[P]C; 65.5

CCc1ccccc1C(C)C

C-H: CCc1c[c]ccc1C(C)C + hydrogen atom ([H]); 112.7
C-H: CCc1cc[c]cc1C(C)C + hydrogen atom ([H]); 112.6
C-H: CCc1[c]cccc1C(C)C + hydrogen atom ([H]); 112.0
C-H: CCc1ccc[c]c1C(C)C + hydrogen atom ([H]); 111.2
C-H: [CH2]Cc1ccccc1C(C)C + hydrogen atom ([H]); 101.3
C-H: [CH2]C(C)c1ccccc1CC + hydrogen atom ([H]); 101.2
C-C: ethyl radical ([CH2]C) + CC(C)c1[c]cccc1; 100.0
C-C: CCc1[c]cccc1 + isopropyl radical (C[CH]C); 99.0
C-H: CCc1ccccc1[C](C)C + hydrogen atom ([H]); 91.1
C-H: C[CH]c1ccccc1C(C)C + hydrogen atom ([H]); 87.7
C-C: methyl radical ([CH3]) + [CH2]c1ccccc1C(C)C; 78.0
C-C: C[CH]c1ccccc1CC + methyl radical ([CH3]); 75.8